# Reaction thermochemistry (calculated, isolated molecules, 298.15 K, from a machine-learned potential, ±3 kJ/mol)

reaction: type; ΔH (kJ/mol)
- CC(C)(C)C(=O)CC(F)(F)F + O = CC(C)(C)C(O)(O)CC(F)(F)F: hydration of the carbonyl group; -24.3
- CC(C)(C)C(=O)CC(F)(F)F + ClCl = CC(C)(C)C(=O)C(Cl)C(F)(F)F + Cl: chlorination of a saturated carbon; -92.2